# Calculated conformers of C[S@](=O)/C=C(\c1ccco1)C1CC1 (gas phase, atoms numbered as in the SMILES, hydrogens last, ±0.1 kcal/mol)

conformer: shape | relative energy (kcal/mol)
1: C1-S2-C4-C5 -97°; C4-C5-C6-C7 -164°; C4-C5-C11-C12 22° | 0.00
2: C1-S2-C4-C5 -84°; C4-C5-C6-C7 -179°; C4-C5-C11-C12 -31° | 0.65
3: C1-S2-C4-C5 -103°; C4-C5-C6-C7 18°; C4-C5-C11-C12 21° | 1.64